# Conformers of c1cc2c(c(/N=N/c3c[nH]cn3)c1)CC2, computed (isolated molecules, atoms numbered as in the SMILES, hydrogens last, machine-learned potential, ±0.1 kcal/mol)

| conformer | shape | energy above the lowest (kcal/mol) |
| --- | --- | --- |
| 1 | C4-C5-N6-N7 -1°; N6-N7-C8-C9 -2° | 0.00 |
| 2 | C4-C5-N6-N7 -1°; N6-N7-C8-C9 -180° | 0.86 |
| 3 | C4-C5-N6-N7 -179°; N6-N7-C8-C9 1° | 1.15 |
| 4 | C4-C5-N6-N7 180°; N6-N7-C8-C9 180° | 1.75 |